Electron affinities of radicals, computed (isolated molecules, 298.15 K, ±1.9 kJ/mol)

radical: anion; electron affinity (kJ/mol)
CC[N]C(=O)CSC: CC[N-]C(=O)CSC; 274.3
CCNC(=O)[CH]SC: CCNC(=O)[CH-]SC; 168.1